**Reaction energies (computed, gas phase, 298.15 K, from a machine-learned potential, ±3 kJ/mol)**

{"reaction": "CC(=O)NCCC(C)S + chlorine (ClCl) = CC(S)CCNC(=O)CCl + hydrogen chloride (Cl)", "delta_h_kj_per_mol": -116, "gibbs_energy_of_reaction_kj_per_mol": -110}
{"reaction": "CC(=O)NCCC(C)S + water (O) = acetic acid (CC(=O)O) + CC(S)CCN", "delta_h_kj_per_mol": 23, "gibbs_energy_of_reaction_kj_per_mol": 18}